Computed conformers (isolated molecules, atoms numbered as in the SMILES, hydrogens last, ±0.004 eV)

CC(C)[C@@H]1CC[C@@](F)(Cl)[C@H](F)[C@@]1(N)O

| conformer | shape | relative energy (eV) |
| --- | --- | --- |
| 1 | C1-C2-C4-C5 44°; C10-C12-N13-H28 -76°; C10-C12-O14-H30 -149°; C2 on C4 equatorial; F8 on C7 axial; Cl9 on C7 equatorial; F11 on C10 equatorial; N13 on C12 axial; O14 on C12 equatorial | 0.000 |
| 2 | C1-C2-C4-C5 -67°; C10-C12-N13-H28 -78°; C10-C12-O14-H30 -155°; C2 on C4 equatorial; F8 on C7 axial; Cl9 on C7 equatorial; F11 on C10 equatorial; N13 on C12 axial; O14 on C12 equatorial | 0.063 |
| 3 | C1-C2-C4-C5 -176°; C10-C12-N13-H28 -81°; C10-C12-O14-H30 -149°; C2 on C4 equatorial; F8 on C7 axial; Cl9 on C7 equatorial; F11 on C10 equatorial; N13 on C12 axial; O14 on C12 equatorial | 0.101 |
| 4 | C1-C2-C4-C5 38°; C10-C12-N13-H28 -51°; C10-C12-O14-H30 62°; C2 on C4 equatorial; F8 on C7 axial; Cl9 on C7 equatorial; F11 on C10 equatorial; N13 on C12 axial; O14 on C12 equatorial | 0.163 |

CC(C)[C@@H]1CC[C@](F)(Cl)[C@@H](F)[C@]1(N)O

| conformer | shape | relative energy (eV) |
| --- | --- | --- |
| 1 | C1-C2-C4-C5 40°; C10-C12-N13-H28 -51°; C10-C12-O14-H30 158°; C2 on C4 equatorial; F8 on C7 equatorial; Cl9 on C7 axial; F11 on C10 axial; N13 on C12 equatorial; O14 on C12 axial | 0.000 |
| 2 | C1-C2-C4-C5 42°; C10-C12-N13-H28 -68°; C10-C12-O14-H30 -48°; C2 on C4 equatorial; F8 on C7 equatorial; Cl9 on C7 axial; F11 on C10 axial; N13 on C12 equatorial; O14 on C12 axial | 0.021 |
| 3 | C1-C2-C4-C5 77°; C10-C12-N13-H28 -50°; C10-C12-O14-H30 164°; C2 on C4 equatorial; F8 on C7 equatorial; Cl9 on C7 axial; F11 on C10 axial; N13 on C12 equatorial; O14 on C12 axial | 0.079 |
| 4 | C1-C2-C4-C5 -80°; C10-C12-N13-H28 81°; C10-C12-O14-H30 -46°; C2 on C4 equatorial; F8 on C7 equatorial; Cl9 on C7 axial; F11 on C10 axial; N13 on C12 equatorial; O14 on C12 axial | 0.082 |
| 5 | C1-C2-C4-C5 -52°; C10-C12-N13-H28 -165°; C10-C12-O14-H30 64°; C2 on C4 axial; F8 on C7 axial; Cl9 on C7 equatorial; F11 on C10 equatorial; N13 on C12 axial; O14 on C12 equatorial | 0.090 |

CC[C@@H](CN)COC(C)=O

| conformer | shape | relative energy (eV) |
| --- | --- | --- |
| 1 | C1-C2-C3-C4 168°; C2-C3-C4-N5 61°; C3-C4-N5-H19 -55°; C2-C3-C6-O7 173°; C3-C6-O7-C8 103°; hydrogen bond N5-H···O10 2.22 Å | 0.000 |
| 2 | C1-C2-C3-C4 57°; C2-C3-C4-N5 58°; C3-C4-N5-H19 166°; C2-C3-C6-O7 172°; C3-C6-O7-C8 -179° | 0.013 |
| 3 | C1-C2-C3-C4 178°; C2-C3-C4-N5 -177°; C3-C4-N5-H19 164°; C2-C3-C6-O7 -61°; C3-C6-O7-C8 178° | 0.022 |
| 4 | C1-C2-C3-C4 172°; C2-C3-C4-N5 -67°; C3-C4-N5-H19 -72°; C2-C3-C6-O7 -62°; C3-C6-O7-C8 178° | 0.030 |
| 5 | C1-C2-C3-C4 58°; C2-C3-C4-N5 58°; C3-C4-N5-H19 62°; C2-C3-C6-O7 174°; C3-C6-O7-C8 176° | 0.036 |